Calculated geometry (isolated molecules, Å, at the energy minimum):

OC[C@H]1O[C@@H]1C(F)F, C4H6F2O2

Rotational constants (GHz): 4.328, 1.163, 1.073

14
C4H6F2O2
O -0.3333 -1.6522 -1.6774
H -0.9889 -2.4727 0.1087
C -0.9646 -1.5183 -0.4256
C 0.4490 0.6162 -0.1421
H 0.4759 0.7239 -1.2195
C 0.6681 1.8927 0.6146
H 1.6765 2.2878 0.4989
C -0.2862 -0.4958 0.4445
H 0.5976 -1.8182 -1.5017
O 1.1498 -0.5160 0.3745
H -1.9922 -1.2113 -0.6135
F -0.2109 2.8202 0.1538
F 0.4340 1.7252 1.9359
H -0.6749 -0.3816 1.4489

COC(CO)(CCCl)OC, C6H13ClO3

Rotational constants (GHz): 1.693, 0.591, 0.552

23
C6H13ClO3
H 2.3100 0.6745 0.7350
H 2.1235 1.7122 -0.6985
O 0.4649 -0.9177 0.6750
O 0.3912 1.3961 0.4120
C 1.8002 1.5476 0.3297
H -2.0748 -0.7135 0.2125
C -1.6329 0.2816 0.1931
H -1.5311 -1.2984 -2.0117
H 0.5000 -0.0118 2.5480
H -0.1048 0.7612 -2.0728
Cl 0.0190 -1.6231 -3.7275
H -0.8116 -1.1748 2.3029
H -2.0482 0.8275 -0.6602
C -0.4471 -1.3601 -2.0219
H 1.2892 -0.2095 -1.5911
C 0.2104 -0.1036 -1.4895
C 0.2309 -0.9571 2.0775
H 2.0476 2.4223 0.9232
H 0.8656 -1.7500 2.4615
H -1.3820 1.6673 1.4859
O -1.9731 0.9130 1.4046
C -0.1193 0.1510 -0.0219
H -0.1277 -2.2347 -1.4659

N#C[C@H]1C[C@@H]1c1ccco1, C8H7NO

Rotational constants (GHz): 4.143, 0.713, 0.681

17
C8H7NO
C 2.1897 -0.8853 1.6381
H -1.0225 1.6834 -2.1855
H -0.0320 0.1429 -2.2662
H 2.3039 -2.6103 0.2245
O 0.9207 -1.1238 -0.1833
C 1.9126 -1.6741 0.5752
H 1.2325 1.0777 2.2103
C -0.5028 0.8178 -0.2140
N -4.0417 1.1243 -0.5117
H 2.9272 -1.0760 2.3966
C 0.5638 0.0432 0.4225
C 1.3063 0.2396 1.5406
C -2.9970 0.6440 -0.6449
H -1.6433 -1.0029 -0.7770
H -0.7355 1.7461 0.2851
C -0.6939 0.7785 -1.6997
C -1.6879 0.0748 -0.8108